Deprotonation enthalpies (calculated, gas phase, 298.15 K, ±0.5 kcal/mol)

CC(=O)C1CCCC1N:

| ion formed | atom | deprotonation enthalpy (kcal/mol) |
| --- | --- | --- |
| CC(=O)[C-]1CCCC1N | C | 361.9 |
| [CH2-]C(=O)C1CCCC1N | C | 363.1 |
| CC(=O)C1CCCC1[NH-] | N | 382.5 |

CC(=O)C1CCCC1O:

| ion formed | atom | deprotonation enthalpy (kcal/mol) |
| --- | --- | --- |
| [CH2-]C(=O)C1CCCC1O | C | 354.9 |
| CC(=O)[C-]1CCCC1O | C | 357.6 |
| CC(=O)C1CCCC1[O-] | O | 363.0 |

CC(=O)C1CCCC1S:

| ion formed | atom | deprotonation enthalpy (kcal/mol) |
| --- | --- | --- |
| CC(=O)C1CCCC1[S-] | S | 343.9 |
| CC(=O)[C-]1CCCC1S | C | 356.5 |
| [CH2-]C(=O)C1CCCC1S | C | 361.8 |

CC1CCCC1C#N:

| ion formed | atom | deprotonation enthalpy (kcal/mol) |
| --- | --- | --- |
| CC1CCC[C-]1C#N | C | 374.8 |